Lowest clusters found of 2 units (errors not measured), calculated

{"compound": "RbF", "lowest cluster": "flat ring", "binding energy per unit, from single units (eV)": "1.01"}
{"compound": "AlP", "lowest cluster": "flat sheet", "binding energy per unit, from single units (eV)": "2.60"}
{"compound": "SiC", "lowest cluster": "flat sheet", "binding energy per unit, from single units (eV)": "4.11"}
{"compound": "CdO", "lowest cluster": "flat ring", "binding energy per unit, from single units (eV)": "1.68"}
{"compound": "BeS", "lowest cluster": "flat ring", "binding energy per unit, from single units (eV)": "2.98"}
{"compound": "GaN", "lowest cluster": "flat sheet", "binding energy per unit, from single units (eV)": "3.44"}
{"compound": "SrO", "lowest cluster": "flat ring", "binding energy per unit, from single units (eV)": "2.48"}
{"compound": "RbCl", "lowest cluster": "flat ring", "binding energy per unit, from single units (eV)": "0.91"}
{"compound": "AlN", "lowest cluster": "flat sheet", "binding energy per unit, from single units (eV)": "3.46"}
{"compound": "KBr", "lowest cluster": "flat ring", "binding energy per unit, from single units (eV)": "0.91"}
{"compound": "LiI", "lowest cluster": "flat ring", "binding energy per unit, from single units (eV)": "0.97"}
{"compound": "NaCl", "lowest cluster": "flat ring", "binding energy per unit, from single units (eV)": "1.05"}
{"compound": "KF", "lowest cluster": "flat ring", "binding energy per unit, from single units (eV)": "1.08"}
{"compound": "CdS", "lowest cluster": "flat ring", "binding energy per unit, from single units (eV)": "1.84"}
{"compound": "AgI", "lowest cluster": "flat ring", "binding energy per unit, from single units (eV)": "1.02"}
{"compound": "AgCl", "lowest cluster": "flat ring", "binding energy per unit, from single units (eV)": "0.95"}
{"compound": "KCl", "lowest cluster": "flat ring", "binding energy per unit, from single units (eV)": "0.95"}
{"compound": "LiBr", "lowest cluster": "flat ring", "binding energy per unit, from single units (eV)": "1.04"}
{"compound": "TlCl", "lowest cluster": "flat ring", "binding energy per unit, from single units (eV)": "0.54"}
{"compound": "CaO", "lowest cluster": "flat ring", "binding energy per unit, from single units (eV)": "2.66"}
{"compound": "KI", "lowest cluster": "flat ring", "binding energy per unit, from single units (eV)": "0.85"}
{"compound": "CsI", "lowest cluster": "flat ring", "binding energy per unit, from single units (eV)": "0.78"}
{"compound": "BN", "lowest cluster": "flat ring", "binding energy per unit, from single units (eV)": "3.40"}
{"compound": "LiF", "lowest cluster": "flat ring", "binding energy per unit, from single units (eV)": "1.33"}
{"compound": "MgO", "lowest cluster": "flat ring", "binding energy per unit, from single units (eV)": "2.84"}
{"compound": "ZnO", "lowest cluster": "flat ring", "binding energy per unit, from single units (eV)": "2.11"}
{"compound": "NaF", "lowest cluster": "flat ring", "binding energy per unit, from single units (eV)": "1.28"}
{"compound": "NaBr", "lowest cluster": "flat ring", "binding energy per unit, from single units (eV)": "0.98"}
{"compound": "BeO", "lowest cluster": "flat ring", "binding energy per unit, from single units (eV)": "3.53"}
{"compound": "TlF", "lowest cluster": "flat ring", "binding energy per unit, from single units (eV)": "0.73"}
{"compound": "AgBr", "lowest cluster": "flat ring", "binding energy per unit, from single units (eV)": "0.98"}
{"compound": "BaO", "lowest cluster": "flat ring", "binding energy per unit, from single units (eV)": "1.80"}
{"compound": "CdSe", "lowest cluster": "flat ring", "binding energy per unit, from single units (eV)": "1.79"}
{"compound": "LiCl", "lowest cluster": "flat ring", "binding energy per unit, from single units (eV)": "1.10"}
{"compound": "AgF", "lowest cluster": "flat ring", "binding energy per unit, from single units (eV)": "0.92"}
{"compound": "NaI", "lowest cluster": "flat ring", "binding energy per unit, from single units (eV)": "0.90"}
{"compound": "CsF", "lowest cluster": "flat ring", "binding energy per unit, from single units (eV)": "0.88"}
{"compound": "CaS", "lowest cluster": "flat ring", "binding energy per unit, from single units (eV)": "2.46"}
{"compound": "PbS", "lowest cluster": "puckered ring", "binding energy per unit, from single units (eV)": "0.88"}
{"compound": "CsCl", "lowest cluster": "flat ring", "binding energy per unit, from single units (eV)": "0.84"}
{"compound": "ZnSe", "lowest cluster": "flat ring", "binding energy per unit, from single units (eV)": "2.03"}
{"compound": "CdTe", "lowest cluster": "flat ring", "binding energy per unit, from single units (eV)": "1.64"}
{"compound": "ZnS", "lowest cluster": "flat ring", "binding energy per unit, from single units (eV)": "2.14"}
{"compound": "MgS", "lowest cluster": "flat ring", "binding energy per unit, from single units (eV)": "2.49"}